Enthalpies of isomers (computed, gas phase, 298.15 K, ±0.008 eV):

C5H8ClNO2:

isomer                     ΔH relative to the lowest isomer listed (eV)
N[C@@H]1COC(=O)[C@@H]1CCl  0.000
N[C@@H]1COC(=O)[C@H]1CCl   0.011

C6H14N2O:

isomer                   ΔH relative to the lowest isomer listed (eV)
CO[C@@H]1CCC[C@@H](N)N1  0.000
CO[C@@H]1CCC[C@H](N)N1   0.072

C6H10BNO5:

isomer                               ΔH relative to the lowest isomer listed (eV)
C=C[C@@H](OC/C=C/B(O)O)[N+](=O)[O-]  0.000
C=C[C@@H](OC/C=C\B(O)O)[N+](=O)[O-]  0.039

C5H7NO4:

isomer                              ΔH relative to the lowest isomer listed (eV)
O=C1[C@@H](O)CC[C@@H]1[N+](=O)[O-]  0.000
O=C1[C@H](O)CC[C@@H]1[N+](=O)[O-]   0.010

C12H14BrClFN:

isomer                                          ΔH relative to the lowest isomer listed (eV)
F[C@@H]1CCC[C@H](Cl)[C@@H]1[C@@H](Br)c1cccnc1   0.000
F[C@@H]1CCC[C@@H](Cl)[C@@H]1[C@@H](Br)c1cccnc1  0.007
F[C@@H]1CCC[C@@H](Cl)[C@H]1[C@@H](Br)c1cccnc1   0.081
F[C@@H]1CCC[C@@H](Cl)[C@@H]1[C@H](Br)c1cccnc1   0.097

C5H7NOS:

isomer                   ΔH relative to the lowest isomer listed (eV)
C#CN1C[C@@H]1[S@@](C)=O  0.000
C#CN1C[C@@H]1[S@](C)=O   0.080